Distorted molecules, calculated positions (Å) and forces (meV/Å, ±9). Atoms in the order of the SMILES, hydrogens last

N#C[C@@H]1C=CCC[C@H]1[N+](=O)[O-]:

Energy above the relaxed shape: 162 meV

19
positions, forces
N 1.152 0.441 3.246 -2 3 12
C 1.182 0.269 2.103 7 -3 -24
C 1.188 0.043 0.651 -18 12 22
C 0.939 1.336 -0.089 -13 9 -8
C -0.195 1.593 -0.739 44 6 24
C -1.364 0.656 -0.781 -90 -72 -17
C -1.261 -0.428 0.284 -1638 -1736 -360
C 0.138 -1.019 0.324 -72 -73 -26
N 0.445 -1.661 -1.016 -30 -39 -5
O -0.405 -2.422 -1.445 34 5 -11
O 1.503 -1.407 -1.565 18 5 -6
H 2.172 -0.340 0.384 5 -7 -3
H 1.746 2.056 -0.078 0 -2 -5
H -0.282 2.527 -1.280 -9 -3 1
H -1.434 0.204 -1.775 4 11 7
H -2.287 1.219 -0.641 12 -13 -4
H -1.446 0.000 1.271 -59 -68 -22
H -2.062 -1.295 0.101 1806 1952 426
H 0.195 -1.849 1.028 0 11 -2

O/C(=C/Oc1ccccc1)Cc1ccncc1:

Energy above the relaxed shape: 450 meV

30
positions, forces
O -2.306 1.470 2.044 7565 4417 935
C -1.594 1.462 0.878 171 95 30
C -2.048 0.911 -0.249 -44 5 37
O -1.320 1.002 -1.417 -13 3 33
C -0.831 -0.173 -1.936 8 -17 -26
C -0.792 -1.365 -1.224 22 -18 -23
C -0.249 -2.497 -1.829 -10 7 15
C 0.253 -2.441 -3.122 -10 21 13
C 0.210 -1.235 -3.820 8 -4 -20
C -0.332 -0.102 -3.234 -22 33 24
C -0.254 2.108 1.024 9 17 -38
C 0.720 1.174 1.698 -2 3 14
C 1.544 0.339 0.951 -8 5 -24
C 2.397 -0.537 1.611 3 -8 -26
N 2.481 -0.635 2.940 -6 9 34
C 1.686 0.171 3.649 -1 0 -21
C 0.801 1.080 3.084 8 -8 11
H -3.028 1.043 1.937 -7691 -4505 -991
H -3.011 0.419 -0.324 3 -6 -12
H -1.156 -1.407 -0.209 -9 -1 19
H -0.214 -3.424 -1.275 1 5 -3
H 0.675 -3.322 -3.582 6 -17 -9
H 0.597 -1.177 -4.827 1 -8 3
H -0.379 0.840 -3.761 6 -7 1
H 0.113 2.383 0.038 6 -8 13
H -0.375 3.015 1.618 -6 -12 -8
H 1.522 0.363 -0.131 5 -3 12
H 3.046 -1.192 1.043 -3 5 6
H 1.763 0.085 4.726 2 -2 0
H 0.180 1.701 3.715 0 1 1

S[C@@H]1C=CCOO1:

Energy above the relaxed shape: 636 meV

13
positions, forces
S -2.599 0.377 0.377 905 0 -243
C -0.900 0.857 -0.357 -2939 24 -605
C -0.343 -0.283 -1.065 3508 -2851 -12
C 0.883 -0.794 -0.627 -3109 2145 269
C 1.405 -0.142 0.632 3231 -1629 1676
O 0.441 0.505 1.432 303 -888 -397
O -0.103 1.474 0.564 37 1752 -515
H -2.051 -0.632 1.064 -176 -30 57
H -1.232 1.569 -1.124 404 466 565
H -0.829 -0.761 -1.935 -1 649 756
H 1.349 -1.673 -1.026 220 -35 -239
H 2.353 0.510 0.497 -1676 -646 -151
H 1.797 -0.954 1.364 -706 1041 -1163

C[S@@](=O)C(=N)CCF:

Energy above the relaxed shape: 6164 meV

16
positions, forces
C 0.070 -0.144 -1.912 -3141 -135 -6639
S 0.031 1.422 -1.169 -148 3549 -5834
O -1.280 2.151 -1.549 2761 -1877 785
C -0.082 0.690 0.226 -8850 3731 8987
N -1.248 1.193 0.846 9059 -8591 4971
C 0.746 -0.020 1.182 5432 2772 -4610
C 0.227 -1.228 1.498 7186 -9112 -2130
F 0.010 -2.105 0.241 274 2017 2572
H 0.677 -0.950 -1.701 2151 -884 1133
H -0.927 -0.672 -1.957 455 1105 793
H 0.154 0.089 -3.078 324 -529 2202
H -1.776 1.736 0.409 -5320 5856 -5674
H 1.116 0.505 2.092 -269 29 -1088
H 1.570 -0.293 0.361 -113 433 2546
H -0.540 -1.312 2.026 -6874 -579 4006
H 1.190 -1.968 2.182 -2927 2214 -2020